**Reaction enthalpies from bond strengths (calculated, gas phase, 298.15 K, bond dissociation enthalpies in kcal/mol, ±0.5 kcal/mol)**

CCOc1ncccn1 + Br -> CCBr + Oc1ncccn1: ΔH -5.0 kcal/mol
  broken: C-O in CCOc1ncccn1 82.6, Br-H in Br 87.2
  formed: C-Br in CCBr 70.9, O-H in Oc1ncccn1 103.9

COCC(C)OC(C)=O + OO -> COCC(C)OO + CC(=O)O: ΔH -4.9 kcal/mol
  broken: O-C in COCC(C)OC(C)=O 99.5, O-O in OO 50.1
  formed: O-O in COCC(C)OO 45.2, C-O in CC(=O)O 109.3

NCCC(N)O + BrBr -> NCCC(O)Br + NBr: ΔH 14.1 kcal/mol
  broken: C-N in NCCC(N)O 87.0, Br-Br in BrBr 46.0
  formed: C-Br in NCCC(O)Br 66.8, N-Br in NBr 52.1